## Vibrations (calculated, isolated molecules, harmonic)

### C#CC/C=C\OCC(=C)CC=C, C11H14O

Vibrational wavenumbers, cm⁻¹: 25, 32, 41, 74, 85, 96, 174, 185, 223, 252, 319, 349, 369, 399, 449, 464, 554, 590, 643, 645, 651, 668, 724, 755, 856, 918, 924, 931, 936, 938, 948, 951, 978, 1002, 1022, 1047, 1094, 1127, 1144, 1230, 1248, 1275, 1305, 1311, 1327, 1328, 1340, 1388, 1430, 1454, 1461, 1477, 1484, 1496, 1688, 1703, 1721, 2172, 3029, 3035, 3054, 3083, 3103, 3107, 3136, 3140, 3146, 3157, 3210, 3229, 3234, 3463
Zero-point energy: 571.5 kJ/mol
Entropy at 298.15 K (vibrations below 60 cm^-1 counted as 60): 486.4 J/(mol K)
Rotational constants (GHz): 1.133, 0.687, 0.531

### C(=C/[C@@H]1CNC[C@@H]2CCCCCC[C@H]2C1)/CCOc1nnco1, C18H29N3O2

Vibrational wavenumbers, cm⁻¹: 20, 23, 36, 59, 71, 80, 94, 117, 131, 151, 178, 187, 224, 229, 264, 270, 272, 289, 310, 319, 335, 358, 401, 404, 416, 425, 483, 486, 513, 521, 545, 563, 596, 645, 661, 706, 710, 736, 742, 763, 786, 808, 817, 828, 837, 880, 887, 891, 899, 918, 929, 941, 958, 980, 981, 995, 1004, 1018, 1022, 1026, 1042, 1059, 1064, 1074, 1085, 1111, 1115, 1124, 1133, 1134, 1142, 1152, 1156, 1177, 1200, 1216, 1225, 1237, 1253, 1259, 1262, 1273, 1287, 1294, 1300, 1305, 1308, 1316, 1332, 1336, 1359, 1362, 1366, 1373, 1377, 1382, 1388, 1393, 1394, 1394, 1401, 1407, 1408, 1426, 1428, 1450, 1476, 1488, 1490, 1491, 1493, 1496, 1497, 1501, 1503, 1504, 1506, 1532, 1570, 1661, 1708, 2990, 3004, 3006, 3009, 3014, 3021, 3024, 3027, 3029, 3037, 3038, 3041, 3042, 3054, 3056, 3062, 3063, 3069, 3072, 3074, 3075, 3078, 3102, 3118, 3133, 3143, 3153, 3300, 3542
Zero-point energy: 1216.1 kJ/mol
Entropy at 298.15 K (vibrations below 60 cm^-1 counted as 60): 628.7 J/(mol K)
Rotational constants (GHz): 0.399, 0.176, 0.142

### C(=C/[C@@H]1CNC[C@H]2CCCCCC[C@@H]2C1)/CCOc1nnco1, C18H29N3O2

Vibrational wavenumbers, cm⁻¹: 5, 13, 17, 44, 52, 66, 82, 112, 125, 154, 176, 187, 220, 240, 252, 264, 273, 288, 318, 333, 342, 371, 379, 404, 417, 433, 442, 469, 498, 523, 537, 590, 615, 618, 646, 709, 728, 744, 752, 759, 765, 808, 814, 821, 829, 868, 889, 899, 904, 930, 952, 966, 978, 980, 1009, 1011, 1016, 1026, 1027, 1029, 1042, 1055, 1061, 1077, 1081, 1090, 1120, 1132, 1132, 1142, 1148, 1149, 1159, 1178, 1194, 1221, 1223, 1242, 1255, 1259, 1268, 1277, 1284, 1296, 1298, 1310, 1315, 1322, 1328, 1330, 1340, 1352, 1363, 1369, 1382, 1387, 1391, 1394, 1399, 1401, 1401, 1417, 1421, 1424, 1432, 1444, 1480, 1487, 1489, 1490, 1494, 1497, 1500, 1505, 1506, 1509, 1517, 1521, 1570, 1659, 1709, 2934, 2961, 2990, 2998, 3008, 3016, 3021, 3024, 3030, 3035, 3036, 3045, 3055, 3057, 3060, 3063, 3065, 3068, 3074, 3075, 3078, 3078, 3092, 3114, 3121, 3148, 3153, 3303, 3559
Zero-point energy: 1215.5 kJ/mol
Entropy at 298.15 K (vibrations below 60 cm^-1 counted as 60): 637.9 J/(mol K)
Rotational constants (GHz): 0.583, 0.081, 0.077

### C(=C/[C@@H]1CNC[C@H]2CCCCCC[C@H]2C1)/CCOc1nnco1, C18H29N3O2

Vibrational wavenumbers, cm⁻¹: 18, 21, 34, 49, 66, 77, 84, 113, 119, 160, 168, 180, 207, 220, 242, 280, 292, 293, 312, 318, 323, 327, 348, 386, 413, 444, 470, 485, 493, 518, 547, 580, 616, 647, 654, 697, 742, 743, 755, 771, 787, 799, 804, 831, 848, 870, 881, 898, 905, 939, 953, 959, 973, 984, 994, 999, 1012, 1026, 1032, 1034, 1042, 1050, 1067, 1068, 1093, 1106, 1112, 1124, 1131, 1132, 1135, 1149, 1159, 1178, 1196, 1216, 1232, 1235, 1248, 1256, 1259, 1265, 1282, 1292, 1299, 1308, 1312, 1317, 1322, 1324, 1335, 1343, 1368, 1374, 1379, 1383, 1389, 1393, 1396, 1397, 1404, 1416, 1421, 1426, 1436, 1443, 1488, 1488, 1491, 1495, 1498, 1505, 1506, 1512, 1514, 1521, 1523, 1527, 1570, 1657, 1697, 2966, 2998, 3003, 3007, 3008, 3014, 3020, 3025, 3029, 3036, 3041, 3045, 3051, 3054, 3056, 3057, 3058, 3064, 3070, 3071, 3072, 3073, 3087, 3103, 3128, 3141, 3169, 3302, 3551
Zero-point energy: 1215.7 kJ/mol
Entropy at 298.15 K (vibrations below 60 cm^-1 counted as 60): 635.3 J/(mol K)
Rotational constants (GHz): 0.293, 0.194, 0.130

### O=C(CC(=O)c1ccccc1)Nc1c[nH]nc1Cl, C12H10ClN3O2

Vibrational wavenumbers, cm⁻¹: 14, 26, 51, 55, 77, 104, 126, 153, 182, 222, 238, 321, 352, 377, 405, 411, 426, 466, 486, 515, 520, 613, 624, 645, 656, 675, 686, 701, 758, 771, 811, 822, 865, 865, 936, 948, 966, 974, 1001, 1017, 1018, 1021, 1050, 1072, 1107, 1128, 1177, 1201, 1215, 1232, 1234, 1287, 1330, 1333, 1352, 1381, 1408, 1429, 1434, 1484, 1496, 1530, 1590, 1630, 1648, 1651, 1717, 1743, 3055, 3095, 3187, 3196, 3204, 3212, 3216, 3310, 3486, 3695
Zero-point energy: 546.8 kJ/mol
Entropy at 298.15 K (vibrations below 60 cm^-1 counted as 60): 534.1 J/(mol K)
Rotational constants (GHz): 0.953, 0.160, 0.137

### CC(C)(C)[C@@H](N[C@@H]1CCNS1)c1cccnc1, C13H21N3S

Vibrational wavenumbers, cm⁻¹: 31, 49, 53, 56, 78, 90, 134, 184, 221, 247, 259, 266, 284, 286, 305, 337, 364, 385, 404, 410, 416, 452, 526, 535, 553, 594, 630, 664, 674, 708, 732, 774, 808, 831, 859, 901, 904, 925, 948, 951, 955, 962, 965, 983, 1010, 1014, 1032, 1043, 1050, 1054, 1062, 1073, 1119, 1137, 1139, 1188, 1204, 1223, 1234, 1244, 1257, 1258, 1274, 1282, 1328, 1337, 1354, 1360, 1372, 1388, 1402, 1403, 1416, 1431, 1459, 1483, 1485, 1489, 1493, 1496, 1501, 1510, 1514, 1526, 1534, 1620, 1638, 2930, 3025, 3028, 3034, 3046, 3054, 3098, 3101, 3105, 3107, 3108, 3110, 3117, 3119, 3119, 3152, 3173, 3194, 3208, 3485, 3521
Zero-point energy: 867.1 kJ/mol
Entropy at 298.15 K (vibrations below 60 cm^-1 counted as 60): 551.3 J/(mol K)
Rotational constants (GHz): 0.576, 0.309, 0.250